Relaxed molecules, calculated positions (Å). Atoms in the order of the SMILES, hydrogens last

atom x y z
C1 -0.678 -1.566 -3.695
C2 -1.181 -1.002 -2.590
C3 -1.291 -1.822 -1.332
O4 -0.617 -1.197 -0.231
C5 0.743 -1.272 -0.297
C6 1.562 -0.633 0.547
C7 1.235 0.267 1.651
C8 -0.063 0.472 2.140
C9 -0.293 1.354 3.188
C10 0.760 2.047 3.775
C11 2.054 1.846 3.308
C12 2.286 0.966 2.261
B13 -1.632 0.515 -2.547
O14 -2.067 1.171 -3.659
O15 -1.612 1.229 -1.398
H16 -0.340 -2.597 -3.709
H17 -0.576 -1.018 -4.622
H18 -2.327 -1.902 -1.008
H19 -0.893 -2.830 -1.477
H20 1.135 -1.898 -1.089
H21 2.615 -0.800 0.364
H22 -0.890 -0.073 1.711
H23 -1.301 1.498 3.549
H24 0.575 2.732 4.590
H25 2.883 2.375 3.759
H26 3.295 0.813 1.901
H27 -2.139 0.601 -4.423
H28 -1.242 0.724 -0.667

SMILES: C=C(CO/C=C\c1ccccc1)B(O)O


atom x y z
C1 2.737 1.403 -1.067
O2 1.774 1.282 -2.102
C3 0.739 0.380 -1.750
C4 -0.191 1.014 -0.747
O5 -0.400 2.336 -0.979
C6 -0.819 0.393 0.259
P7 -0.605 -1.357 0.638
C8 -0.482 -1.247 2.468
C9 -2.352 -1.919 0.519
H10 3.487 2.107 -1.413
H11 3.207 0.438 -0.867
H12 2.284 1.775 -0.144
H13 1.135 -0.561 -1.368
H14 0.193 0.184 -2.673
H15 0.256 2.608 -1.633
H16 -1.500 0.990 0.860
H17 -0.520 -2.249 2.894
H18 -1.293 -0.652 2.892
H19 0.470 -0.795 2.743
H20 -3.025 -1.264 1.076
H21 -2.434 -2.931 0.916
H22 -2.660 -1.936 -0.525

SMILES: COC/C(O)=C\P(C)C